## Electron affinities of radicals, computed (gas phase, 298.15 K, ±1.9 kJ/mol)

| radical | anion | electron affinity (kJ/mol) |
| --- | --- | --- |
| CN(C)CS[CH]C(=O)O | CN(C)CS[CH-]C(=O)O | 195.5 |
| CN(C)CSCC([O])=O | CN(C)CSCC(=O)[O-] | 342.5 |
| CP(C)C([O])CC=O | CP(C)C([O-])CC=O | 235.7 |
| CP(C)C(O)[CH]C=O | CP(C)C(O)[CH-]C=O | 238.7 |
| COC[N]CC(N)=O | COC[N-]CC(N)=O | 167.8 |
| COCN[CH]C(N)=O | COCN[CH-]C(N)=O | 112.2 |
| COCNCC([NH])=O | COCNCC([NH-])=O | 297.7 |
| CSC[N]C(=O)OCF | CSC[N-]C(=O)OCF | 317.3 |